## Conformers (calculated, isolated molecules, atoms numbered as in the SMILES, hydrogens last, ±0.4 kJ/mol)

### CS(=O)(=O)C/C=N/CS(C)(=O)=O

conformer,shape,relative energy (kJ/mol)
1,C1-S2-C5-C6 -63°; S2-C5-C6-N7 116°; C6-N7-C8-S9 110°; N7-C8-S9-C10 62°,0.00
2,C1-S2-C5-C6 -56°; S2-C5-C6-N7 -89°; C6-N7-C8-S9 -83°; N7-C8-S9-C10 -53°,0.38
3,C1-S2-C5-C6 -71°; S2-C5-C6-N7 105°; C6-N7-C8-S9 -99°; N7-C8-S9-C10 -61°,7.88
4,C1-S2-C5-C6 176°; S2-C5-C6-N7 121°; C6-N7-C8-S9 -105°; N7-C8-S9-C10 -60°,13.75
5,C1-S2-C5-C6 -73°; S2-C5-C6-N7 -121°; C6-N7-C8-S9 98°; N7-C8-S9-C10 60°,15.90

### CS(=O)(=O)C/C=N\CS(C)(=O)=O

conformer,shape,relative energy (kJ/mol)
1,C1-S2-C5-C6 71°; S2-C5-C6-N7 -144°; C6-N7-C8-S9 93°; N7-C8-S9-C10 57°,0.00
2,C1-S2-C5-C6 -177°; S2-C5-C6-N7 -92°; C6-N7-C8-S9 -91°; N7-C8-S9-C10 -56°,3.29
3,C1-S2-C5-C6 -151°; S2-C5-C6-N7 119°; C6-N7-C8-S9 -80°; N7-C8-S9-C10 -34°,7.24
4,C1-S2-C5-C6 -68°; S2-C5-C6-N7 119°; C6-N7-C8-S9 87°; N7-C8-S9-C10 58°,7.97